Calculated bonds broken and formed (gas phase, 298.15 K, bond dissociation enthalpies in kcal/mol, from a machine-learned potential, ±0.5 kcal/mol):

BCOC(F)(F)F + O (water) → BCO + OC(F)(F)F
Broken: C-O in BCOC(F)(F)F 88.8, O-H in O (water) 118.6
Formed: C-O in BCO 82.9, O-H in OC(F)(F)F 119.5
ΔH = 207.4 - 202.4 = 5.0 kcal/mol